Bond dissociation enthalpies of C#CCCC(CN)C(=C)C, calculated (isolated molecules, 298.15 K, machine-learned potential, ±2 kJ/mol):

bond,radicals formed,bond dissociation enthalpy (kJ/mol)
C-C,C#CCC[CH]C(=C)C + [CH2]N,291.7
C-C,C#CC[CH2] + C=C(C)[CH]CN,327.3
C-C,C#C[CH2] + [CH2]C(CN)C(=C)C,333.6
C-N,C#CCCC([CH2])C(=C)C + [NH2],360.5
C-H,C#CCC[C](CN)C(=C)C + [H],366.2
C-H,C#CCCC(CN)C([CH2])=C + [H],368.6
C-H,C#C[CH]CC(CN)C(=C)C + [H],372.8
C-H,C#CCCC([CH]N)C(=C)C + [H],384.7
C-C,C#CCC[CH]CN + C=[C]C,410.1
C-C,C#CCCC([C]=C)CN + [CH3],412.2
C-H,C#CC[CH]C(CN)C(=C)C + [H],418.1
N-H,C#CCCC(C[NH])C(=C)C + [H],419.9
C-H,[CH]=C(C)C(CN)CCC#C + [H],469.0
C-C,[C]#C + [CH2]CC(CN)C(=C)C,524.5
C-H,[C]#CCCC(CN)C(=C)C + [H],556.9